# Calculated conformers (gas phase, atoms numbered as in the SMILES, hydrogens last, ±0.004 eV)

## C=CC[C@H]1C=CCC[C@H]1NC(C)=O

| conformer | shape | relative energy (eV) |
| --- | --- | --- |
| 1 | C1-C2-C3-C4 -119°; C2-C3-C4-C5 69°; C8-C9-N10-C11 -85°; C9-N10-C11-C12 177° | 0.000 |
| 2 | C1-C2-C3-C4 -118°; C2-C3-C4-C5 68°; C8-C9-N10-C11 -131°; C9-N10-C11-C12 -178° | 0.000 |
| 3 | C1-C2-C3-C4 -126°; C2-C3-C4-C5 -68°; C8-C9-N10-C11 -158°; C9-N10-C11-C12 -177° | 0.033 |
| 4 | C1-C2-C3-C4 6°; C2-C3-C4-C5 72°; C8-C9-N10-C11 -135°; C9-N10-C11-C12 -175° | 0.034 |
| 5 | C1-C2-C3-C4 5°; C2-C3-C4-C5 72°; C8-C9-N10-C11 -84°; C9-N10-C11-C12 175° | 0.036 |

## C=CC[C@H]1C=CCC[C@@H]1NC(C)=O

| conformer | shape | relative energy (eV) |
| --- | --- | --- |
| 1 | C1-C2-C3-C4 -117°; C2-C3-C4-C5 68°; C8-C9-N10-C11 83°; C9-N10-C11-C12 -174° | 0.000 |
| 2 | C1-C2-C3-C4 -118°; C2-C3-C4-C5 67°; C8-C9-N10-C11 130°; C9-N10-C11-C12 -180° | 0.002 |
| 3 | C1-C2-C3-C4 121°; C2-C3-C4-C5 172°; C8-C9-N10-C11 80°; C9-N10-C11-C12 -177° | 0.003 |
| 4 | C1-C2-C3-C4 -114°; C2-C3-C4-C5 -61°; C8-C9-N10-C11 82°; C9-N10-C11-C12 -175° | 0.005 |
| 5 | C1-C2-C3-C4 -118°; C2-C3-C4-C5 64°; C8-C9-N10-C11 80°; C9-N10-C11-C12 -175° | 0.016 |